## Reaction enthalpies from bond strengths, calculated (gas phase, 298.15 K, bond dissociation enthalpies in kJ/mol, ±2 kJ/mol)

Cc1ccc(-c2ccccc2)o1 + bromine (BrBr) → Cc1ccc(Br)o1 + bromobenzene (Brc1ccccc1): ΔH 22.9 kJ/mol
  broken: C-C in Cc1ccc(-c2ccccc2)o1 533.9, Br-Br in bromine (BrBr) 192.5
  formed: C-Br in Cc1ccc(Br)o1 360.2, C-Br in bromobenzene (Brc1ccccc1) 343.3